Tautomers, computed (isolated molecules, 298.15 K, machine-learned potential, ±1.9 kJ/mol)

| tautomer A | tautomer B | ΔH (A to B) (kJ/mol) | ΔG (A to B) (kJ/mol) | B at equilibrium (%) |
| --- | --- | --- | --- | --- |
| C=C(O)OCOC(O)=C(N)S(C)(=O)=O | CC(=O)OCOC(=O)C(N)S(C)(=O)=O | -184 | -185 | >99 |
| C=C(O)OCOC(O)C(=N)S(C)(=O)=O | CC(=O)OCOC(=O)C(N)S(C)(=O)=O | -207 | -210 | >99 |
| CC(=O)OCOC(O)=C(N)S(C)(=O)=O | CC(=O)OCOC(=O)C(N)S(C)(=O)=O | -70 | -70 | >99 |
| C=C(O)OCOC(=O)C(N)S(C)(=O)=O | CC(=O)OCOC(=O)C(N)S(C)(=O)=O | -116 | -117 | >99 |
| OC(O)=C1CN1CF | O=C(O)C1CN1CF | -160 | -157 | >99 |
| C#CCC(N)(O)C=CO | C#CCC(N)(O)CC=O | -41 | -40 | >99 |
| OC1=CC(=C(O)O)CN1O | O=C(O)C1CC(=O)N(O)C1 | -182 | -180 | >99 |
| O=C1CC(=C(O)O)CN1O | O=C(O)C1CC(=O)N(O)C1 | -100 | -97 | >99 |
| O=C(O)C1C=C(O)N(O)C1 | O=C(O)C1CC(=O)N(O)C1 | -87 | -88 | >99 |
| CN(C)CC=Cc1cccc(C(=N)O)c1 | CN(C)CC=Cc1cccc(C(N)=O)c1 | -48 | -49 | >99 |
| C#CCCC=CO | C#CCCCC=O | -35 | -36 | >99 |
| COC(O)=CC#CCF | COC(=O)CC#CCF | -69 | -71 | >99 |
| NC(C(O)=NCCl)=C(O)O | NC(C(=O)O)C(=O)NCCl | -98 | -100 | >99 |
| N=C(C(=O)O)C(O)NCCl | NC(C(=O)O)C(=O)NCCl | -104 | -104 | >99 |
| N=C(C(=O)NCCl)C(O)O | NC(C(=O)O)C(=O)NCCl | -94 | -91 | >99 |
| NC(C(=O)O)C(O)=NCCl | NC(C(=O)O)C(=O)NCCl | -56 | -56 | >99 |
| N=C(O)c1cc(C2CC2)ccn1 | NC(=O)c1cc(C2CC2)ccn1 | -56 | -58 | >99 |
| COC(=O)c1cccc(C(=N)O)c1 | COC(=O)c1cccc(C(N)=O)c1 | -49 | -50 | >99 |
| C=C(O)ONC(N)=S | CC(=O)ONC(N)=S | -103 | -107 | >99 |
| CC(=O)ONC(=N)S | CC(=O)ONC(N)=S | -48 | -49 | >99 |
| CC(=O)ON=C(N)S | CC(=O)ONC(N)=S | -18 | -19 | >99 |
| C=C(O)ON=C(N)S | CC(=O)ONC(N)=S | -118 | -121 | >99 |